**Calculated dissociation curves of CCl (chloromethane) and CBr (bromomethane), Cl···Br (isolated molecules, molecules kept rigid in the shapes that they have in contact, zero with the same shapes far apart, machine-learned potential, ±0.4 kJ/mol)**

distance (Å)  interaction energy (kJ/mol)
3.92          -7
4.12          -10
4.32          -11
4.52          -11
4.72          -10
5.02          -8
5.32          -6
5.82          -4
6.32          -2
7.32          -1
8.32          -1
10.32         0